**Molecules heated until they break, 1.5 ps at each temperature, computed**

SMILES	first breaks at (K)	bonds broken	pieces
COBS(=O)(=O)BOC	none up to 4000	none	C2H8B2O4S
O=C([SiH2]OOS)C(NNC1CCCCC1)C12CC(N/C=C/S)(C1)C2	3200	4 C–C, C–H, C–Si, N–N and O–O	C8H12N2S, C6H11N, SiH2O, HSO, CO (carbon monoxide) and H
N#CNNc1ccc(CC23CC(C2)C3)cc1	4000	4 C–C, C–H and N–N	C10H11N, C2H3 and CHN2
O=C(NCl)C12CC(C(=O)NCl)(C1)C2	none up to 4000	none	C7H8Cl2N2O2
CC(C)(C)C1CC(C(C)(C)C)CC(C(C)(C)C)C1	3200	C–C and 2 C–H	C14H26, C4H9 and H
O=C(F)PN=NN(N=NPC(=O)F)N=NPC(=O)F	1800	2 N–N and 2 N–P	CHFN3OP, 2 CHFOP and 2 N2
C=CSSP1(SSC=C)=N[PH2]=NP(SSC=C)(SSC=C)=N1	3200	2 P–S	C4H8N3P3S4 and 2 C2H3S2
C(=CC1CCCCC1)c1csc(C=CC2CCCCC2)c1C=CC1CCCCC1	4000	5 C–C and 2 C–H	C22H29S, 2 C2H4 and C2H3
ClSSC1COC(SSCl)COC(SSCl)CO1	2500	C–O and 2 C–S	C6H9Cl2O3S4 and S2Cl
C=CBP1([SiH3])=NP(SSS)(c2ccc(SN)cc2)=NP(C)(PC(C)(C)C2CCCCC2)=N1	2500	B–P and P–Si	C16H28N4P4S4 and C2H7BSi
N#CSC12CC(C3CCC3C34CC(SC#N)(C3)C4)(C1)C2	3200	6 C–C, 2 C–H and C–S	C16H16N2S2 and H2
Bc1ccc2ccc3cc(C(F)(F)F)cc4ccc1c2c34	none up to 4000	none	C17H10BF3
CC(C)(C)C1COC(NC2CC2)COCCO1	4000	3 C–C, 2 C–H, C–N, C–O and N–H	C5H9NO2, C4H8, C3H5, CH2O and H
PC12CC(C3CCC3B/C=C/Br)(C1)C2	3200	B–C, 3 C–C and 2 C–H	C9H13P and C2H4BBr
OPc1cc2ccc3c(PO)cc(PO)c4ccc(c1PO)c2c34	4000	C~C, 2 C–P and 2 P–H	C16H11O2P2, PH2O and PHO
CO[SiH2]C12C3C4C1C1([SiH2]OC)C4([SiH2]OC)C3C21[SiH2]OC	4000	6 C–C, C–H, C–O, 2 C–Si and Si–H	C8H12O2Si2, C3H6OSi, CH3, SiHO and 2 H
c1ccc2c(c1)C1c3cc(C45CC6CC(CC(C6)C4)C5)ccc3C2(C23CC4CC(CC(C4)C2)C3)c2cc(C34CC5CC(CC(C5)C3)C4)ccc21	4000	6 C–C and 3 C–H	C50H55 and H
FPC1CC(PF)CC(PF)C1	4000	2 C–H, C–P and F–P	C6H10FP2, PHF and HF
O=[N+]([O-])NNBC12C3C4C5C3C1C5(BNN[N+](=O)[O-])C42	2500	B–N, 2 C–C, N=O and 2 N–N	C8H10B2N2O, H2N2, NO2 and NO
[SiH3]c1cc2ccc([SiH3])c([SiH3])c2c([SiH3])c1[SiH3]	none up to 4000	none	C10H18Si5

---

| SMILES | first breaks at (K) | bonds broken | pieces |
| --- | --- | --- | --- |
| CC(C)(NO)C1CC(C=CC23CC(C(=O)O)(C2)C3)CC(OOC23CC4CC(CC(C4)C2)C3)C1 | 3200 | 6 C–C, N–O and O–O | C10H15O, C10H12O2, C3H7N, C4H6O and HO |
| COCc1sc(SSNNC(C)(C)C)cc1OC | 3200 | C–N, 2 N–H, N–S and S–S | C7H9O2S2, C4H9, HS, N2 (nitrogen) and H |
| COC(NNBr)C(=O)OOF | 2500 | Br–N, C–C and O–O | C2H6N2O, CO2 (carbon dioxide), OF and Br |
| C=CCC(F)(F)NNC1COC(C(=O)N/N=N/N)COC(SSC(=O)O/N=N/Br)CO1 | 1000 | Br–N, C–S and N–O | C11H19F2N6O4S2, CO2 (carbon dioxide), N2 and Br |

---

SMILES                                                                 first breaks at (K)  bonds broken        pieces
CC(C)(C)N=NC(C#CSC=O)C=O                                               1800                 2 C–N               C4H9, C5H3O2S and N2 (nitrogen)
ONC12CC(C(F)(F)C34CC(c5cc6ccc7ccc([SiH3])c8ccc(c5)c6c78)(C3)C4)(C1)C2  4000                 5 C–C, C–H and N–O  C27H24F2NSi and HO
O=C(NNS[SiH](SNNC(=O)C1CC1)[SiH](SNNC(=O)C1CC1)SNNC(=O)C1CC1)C1CC1     2500                 N–H and N–S         C12H23N6O3S4Si2 and C4H7N2O
O=C(OBr)c1ccc2cc(C(=O)OBr)c(C(=O)OBr)c(C(=O)OBr)c2c1                   3200                 Br–O and C–C        C13H4Br3O6, CO2 (carbon dioxide) and Br

---

SMILES,first breaks at (K),bonds broken,pieces
O=C(NBr)NC12CC(NC(=O)NBr)(C1)C2,4000,"Br–N, 3 C–C and C–N","C4H6BrN2O, C2H3N, CHNO and Br"
N#CP/C=C/NC1CCC1BPC#CN=[N+]=[N-],2500,C–C and N=N,C9H12BN3P2 and N2 (nitrogen)
c1ccc(-c2ccc(-c3ccc(CN(Cc4ccc(-c5ccc(-c6ccccc6)cc5)cc4)Cc4ccc(-c5ccc(-c6ccccc6)cc5)cc4)cc3)cc2)cc1,4000,"3 C~C, C–C, 3 C–H and 2 C–N","2 C19H15, C16H11, CH2N and C2H2"
O=S(=O)(C#CPSS[SiH3])C#CPSS[SiH3],4000,"C–P, 2 C–S, P–H, 2 P–S, 2 Si–H and S–Si","C2H3PSi, SiH2S2, C2HP, SO2 (sulfur dioxide), HS2 and H"
C=C[SiH2]PS(=O)(=O)C12CC([SiH3])(C1)C2,1800,"C–C, C–S and P–S","C5H9Si, C2H6PSi and SO2"
C1CC(OOC2CC2)CC(OOC2CC2)C1,1800,2 C–C and O–O,C9H15O3 and C3H5O
Brc1cc2ccccc2c(Br)c1Br,none up to 4000,none,C10H5Br3
O=C(O[N+](=O)[O-])B1N(C(=O)O[N+](=O)[O-])BN(C(=O)O[N+](=O)[O-])B(C(=O)O[N+](=O)[O-])N1C(=O)O[N+](=O)[O-],1800,"2 B–C, C=O and 2 N–O","C3HB3N6O13, CO2, 2 NO2 and CO (carbon monoxide)"

---

| SMILES | first breaks at (K) | bonds broken | pieces |
| --- | --- | --- | --- |
| CC(C)(C)C(F)(F)C1COC(C(F)(F)C(C)(C)C)COC(C(F)(F)C(C)(C)C)CO1 | 3200 | 2 C–C and C–O | C16H25F6O2, C4H9 and CH2O |
| CNN[Si]1(C(F)(F)C(=O)OC)O[SiH2]O[Si](C(=O)OSSC(=O)c2ccccc2)(C(C)(C)/C=C/SC#N)O1 | 2500 | C–Si and O–S | C11H18F2N3O7SSi3 and C7H5OS2 |
| C1CC1[SiH2][SiH](C1CC1)C1CC1 | 4000 | C–C, C–H and Si–H | C9H16Si2 and 2 H |
| [N-]=[N+]=NBC(=O)[SiH]1O[SiH](S[SiH3])O[Si](N)(c2ccc(OOP)cc2)O1 | 1000 | O–O | C7H12BN4O5SSi4 and PH2O |
| BPPC#CC1CC12CC2P[SiH2]C | 4000 | 3 C–C, 2 C–H, C–P, P–H and P–P | C7H7P, CH6PSi and BPH3 |
| O=C(NN[SiH3])[SiH](C(=O)NN[SiH3])C(=O)NN[SiH3] | 3200 | C=O, 2 C–Si, 2 N–N and 2 Si–H | CH6N2OSi2, SiH3NO, SiH4N, CHNO, CHN and H |
| [SiH3]C12c3ccccc3C(c3cc(C4CC4)ccc31)c1ccc(C34CC5CC(CC(C5)C3)C4)cc12 | none up to 4000 | none | C33H34Si |
| C=CCC12CC3(C#N)CC(NNC)(C1)CC(C(=O)N[N+](=O)[O-])(C3)C2 | 3200 | C–N and N–N | C15H20N4O, CH3 and NO2 |
| CC(C)(C)NC(=O)C12C3C4C5C3(C(=O)O)C1C5(SSc1ccc(P)cc1)C42SS/C=C/BC(=O)O | 3200 | B–C, 3 C–C, C–H, C–O, 2 C–S and S–S | C14H15NO3S3, C6H6P, C2H3BO, HS and CO (carbon monoxide) |
| O=C(O)C=CC12CC(COOC(=O)O)(C1)C2 | 3200 | 2 C–C, C–H, C–O and O–O | C8H9O2, CH2O, CO2 (carbon dioxide) and HO |
| O=C(OO)c1cc(C(=O)OO)c(C(=O)OO)c(C(=O)OO)c1C(=O)OO | 3200 | 2 C~C, 5 C–C and 5 O–O | C4H2O, C2HO, 5 CO2 (carbon dioxide) and 3 HO |
| NOC(=O)C1CC12CC2F | 4000 | 3 C–C and N–O | C5H6F, H2N and CO2 |

---

SMILES,first breaks at (K),bonds broken,pieces
Fc1ccc2c(c1)C1(F)c3ccc(F)cc3C2(F)c2cc(F)ccc21,4000,2 C–C,C14H6F4 and C6H3F
O=C(Cl)C12CC(Bc3c(Br)sc(C(F)(F)S)c3C=CC(F)(F)F)(C1)C2,3200,3 C–C,C10H6BBrF5S2 and C4H4ClO
O=C(NNNc1ccc(C(=O)O)cc1)NOC(=O)O,2500,"C–N, 2 N–H and N–N","C7H5O2, C2H4N2O4, N2 and H"
O=C(OS)C1COCCOC(C2CCCCC2)CO1,4000,"2 C–C, 2 C–H, 2 C–O and O–S","C10H16O, 2 CH2O, CO2, HS and H"
C1CCC([SiH2]N([SiH2]C2CCCCC2)[SiH2]C2CCCCC2)CC1,4000,"4 C–C, 2 C–H, 2 C–Si, N–Si and 2 Si–H","C4H10NSi2, C6H10, C4H7, 2 C2H4 (ethylene), HSi and 2 other small pieces"
O=C(O)c1ccc([PH]2=N[PH](c3ccc(C(=O)O)cc3)=N[PH](c3ccc(C(=O)O)cc3)=N2)cc1,4000,"C~C, C–C, 2 C–H, C–O, 2 O–H and P–H","C20H17N3O5P3, CO and H"
CC(C)(C#C[SiH]1O[SiH](C#CC(C)(C)C(=O)OC#N)O[Si](C#CC(C)(C)C(=O)OC#N)(C#CC(C)(C)C(=O)OC#N)O1)C(=O)OC#N,3200,"2 C–C, 2 C–H and 2 C–O","C24H24N2O7Si3, CHNO, CNO, 2 CO and H"
O=C(N[Si]1(C=Cc2ccc(NC(F)(F)F)cc2)O[SiH2]O[SiH](OOOO[SiH2]C2CC2)O1)ONO,1800,2 O–O,"C10H13F3N3O7Si3, C3H7OSi and O2 (oxygen)"